# Calculated geometry and vibrations of C#C[C@@H]1CCO[C@@H]2O[C@@H](O[C@@H](C)C(=O)N[C@@H]3CC[C@H](C)C3)N[C@H]21, C17H26N2O4 (gas phase, Å, at the energy minimum)

Frequencies (harmonic, cm-1): 17, 21, 35, 50, 58, 65, 94, 107, 121, 148, 159, 191, 196, 209, 233, 235, 239, 267, 284, 294, 322, 337, 380, 392, 416, 432, 460, 462, 471, 502, 519, 533, 538, 571, 603, 605, 631, 651, 655, 670, 695, 723, 766, 790, 841, 858, 867, 880, 885, 891, 913, 933, 946, 947, 985, 1000, 1006, 1012, 1020, 1029, 1058, 1075, 1078, 1083, 1106, 1115, 1126, 1136, 1141, 1149, 1155, 1170, 1182, 1185, 1202, 1206, 1217, 1247, 1257, 1269, 1289, 1290, 1300, 1306, 1318, 1332, 1333, 1340, 1343, 1359, 1363, 1368, 1382, 1390, 1394, 1405, 1406, 1408, 1413, 1414, 1440, 1455, 1459, 1481, 1486, 1487, 1496, 1502, 1503, 1504, 1508, 1510, 1572, 1731, 2173, 2959, 2993, 2999, 3007, 3026, 3040, 3047, 3049, 3050, 3055, 3055, 3071, 3076, 3098, 3100, 3101, 3104, 3108, 3109, 3128, 3132, 3135, 3139, 3461, 3573, 3622
Zero-point energy: 1112.6 kJ/mol
Entropy at 298.15 K (vibrations below 60 cm^-1 counted as 60): 647.7 J/(mol K)
Rotational constants (GHz): 0.413, 0.175, 0.138

49
C17H26N2O4
C 0.202 -5.431 3.195
C -0.105 -4.536 2.448
C -0.440 -3.462 1.516
C -1.090 -4.001 0.223
C -1.305 -2.906 -0.824
O -0.111 -2.174 -1.121
C 0.324 -1.631 0.081
O 1.472 -0.838 -0.088
C 2.197 -0.876 1.134
O 2.267 0.378 1.739
C 1.003 0.944 2.093
C 1.252 1.955 3.193
C 0.314 1.609 0.904
O -0.907 1.609 0.821
N 1.137 2.235 0.039
C 0.678 2.793 -1.225
C -0.415 3.883 -1.069
C -1.604 3.386 -1.896
C -0.969 2.515 -2.981
C -1.948 1.622 -3.721
C 0.089 1.749 -2.189
N 1.520 -1.863 1.968
C 0.784 -2.697 1.041
H 0.461 -6.217 3.860
H -1.117 -2.760 2.011
H -2.050 -4.463 0.453
H -0.442 -4.775 -0.191
H -2.073 -2.204 -0.480
H -1.630 -3.340 -1.765
H -0.486 -1.027 0.520
H 3.236 -1.119 0.906
H 0.335 0.160 2.444
H 1.966 2.706 2.860
H 0.318 2.449 3.454
H 1.650 1.455 4.073
H 2.107 1.980 0.119
H 1.564 3.241 -1.674
H -0.042 4.827 -1.467
H -0.670 4.036 -0.024
H -2.210 4.197 -2.301
H -2.242 2.758 -1.272
H -0.465 3.170 -3.700
H -1.438 0.995 -4.452
H -2.463 0.967 -3.017
H -2.700 2.210 -4.247
H -0.402 0.963 -1.612
H 0.851 1.282 -2.811
H 2.172 -2.366 2.552
H 1.428 -3.388 0.481